# Conformers (calculated, isolated molecules, atoms numbered as in the SMILES, hydrogens last, machine-learned potential, ±0.1 kcal/mol)

## c1c[nH]c(CC[C@H]2OC[C@@H]3CNCS[C@H]3O2)n1

conformer,shape,relative energy (kcal/mol)
1,N3-C4-C5-C6 -138°; C4-C5-C6-C7 59°; C5-C6-C7-O8 52°; C6 on C7 equatorial; C11 on C10 equatorial; S14 on C15 equatorial; C9 on C10 equatorial; O16 on C15 equatorial,0.00
2,N3-C4-C5-C6 -102°; C4-C5-C6-C7 -71°; C5-C6-C7-O8 174°; C6 on C7 equatorial; C11 on C10 equatorial; S14 on C15 equatorial; C9 on C10 equatorial; O16 on C15 equatorial,0.41
3,N3-C4-C5-C6 81°; C4-C5-C6-C7 178°; C5-C6-C7-O8 60°; C6 on C7 equatorial; C11 on C10 equatorial; S14 on C15 equatorial; C9 on C10 equatorial; O16 on C15 equatorial,1.13
4,N3-C4-C5-C6 -73°; C4-C5-C6-C7 -50°; C5-C6-C7-O8 81°; C6 on C7 equatorial; C11 on C10 equatorial; S14 on C15 equatorial; C9 on C10 equatorial; O16 on C15 equatorial,1.21
5,N3-C4-C5-C6 114°; C4-C5-C6-C7 -177°; C5-C6-C7-O8 179°; C6 on C7 equatorial; C11 on C10 equatorial; S14 on C15 equatorial; C9 on C10 equatorial; O16 on C15 equatorial,1.96

## c1c[nH]c(CC[C@H]2OC[C@@H]3CNCS[C@@H]3O2)n1

conformer,shape,relative energy (kcal/mol)
1,N3-C4-C5-C6 93°; C4-C5-C6-C7 -58°; C5-C6-C7-O8 -177°,0.00
2,N3-C4-C5-C6 -50°; C4-C5-C6-C7 95°; C5-C6-C7-O8 -62°; hydrogen bond N3-H···O8 1.97 Å,0.62
3,N3-C4-C5-C6 -52°; C4-C5-C6-C7 95°; C5-C6-C7-O8 -61°; hydrogen bond N3-H···O8 1.98 Å,1.03
4,N3-C4-C5-C6 -88°; C4-C5-C6-C7 53°; C5-C6-C7-O8 51°,1.37
5,N3-C4-C5-C6 74°; C4-C5-C6-C7 62°; C5-C6-C7-O8 64°,2.19

## CS[C@H]1N[C@]2(C(=O)N[C@]34NCO[C@@H]3CCO4)NCSC[C@H]2O1

conformer,shape,relative energy (kcal/mol)
1,C1-S2-C3-N4 -67°; N4-C5-C6-O7 95°; C5-C6-N8-C9 171°; C6-N8-C9-N10 15°; N4 on C5 equatorial; C6 on C5 axial; O22 on C21 equatorial; hydrogen bond N8-H···N17 2.13 Å; hydrogen bond N10-H···O7 2.13 Å,0.00
2,C1-S2-C3-N4 164°; N4-C5-C6-O7 -100°; C5-C6-N8-C9 177°; C6-N8-C9-N10 -36°; N4 on C5 equatorial; C6 on C5 axial; O22 on C21 equatorial; hydrogen bond N8-H···O22 1.99 Å; hydrogen bond N10-H···O7 2.00 Å,2.76
3,C1-S2-C3-N4 83°; N4-C5-C6-O7 97°; C5-C6-N8-C9 171°; C6-N8-C9-N10 -36°; N4 on C5 equatorial; C6 on C5 axial; O22 on C21 equatorial; hydrogen bond N10-H···O7 2.00 Å,2.98
4,C1-S2-C3-N4 -179°; N4-C5-C6-O7 153°; C5-C6-N8-C9 -177°; C6-N8-C9-N10 -54°; N4 on C5 equatorial; C6 on C5 axial; O22 on C21 equatorial; hydrogen bond N10-H···O7 2.22 Å,3.40
5,C1-S2-C3-N4 -177°; N4-C5-C6-O7 154°; C5-C6-N8-C9 175°; C6-N8-C9-N10 -165°; N4 on C5 equatorial; C6 on C5 axial; O22 on C21 equatorial; hydrogen bond N8-H···N4 2.10 Å,6.83